## Calculated isomers of C6H11F3O2Si (gas phase, 298.15 K, machine-learned potential, ±0.2 kcal/mol)

isomer	ΔH relative to the lowest isomer listed (kcal/mol)
C[Si](C)(C)O/C=C/OC(F)(F)F	1.0
C[Si](C)(C)O/C=C\OC(F)(F)F	0.0